# Computed reaction thermochemistry (gas phase, 298.15 K, from a machine-learned potential, ±0.9 kcal/mol)

| reaction | type | heat of reaction (kcal/mol) | ΔG (kcal/mol) |
| --- | --- | --- | --- |
| CC(C)(C)c1nc(-c2ccccc2)c[nH]1 + ClCl = CC(C)(CCl)c1nc(-c2ccccc2)c[nH]1 + Cl | chlorination of a saturated carbon | -29.2 | -28.3 |
| CC(C)(C)c1nc(-c2ccccc2)c[nH]1 + O[N+](=O)[O-] = CC(C)(C)c1nc(-c2ccccc2)c([N+](=O)[O-])[nH]1 + O | nitration of the aromatic ring with nitric acid | -27.8 | -26.1 |
| CC(C)(C)c1nc(-c2ccccc2)c[nH]1 + O[N+](=O)[O-] = CC(C)(C)c1nc(-c2ccccc2[N+](=O)[O-])c[nH]1 + O | nitration of the aromatic ring with nitric acid | -26.6 | -25.0 |
| CC(C)(C)c1nc(-c2ccccc2)c[nH]1 + ClCl = CC(C)(C)c1nc(-c2ccccc2Cl)c[nH]1 + Cl | chlorination of the aromatic ring | -28.8 | -27.8 |
| CC(C)(C)c1nc(-c2ccccc2)c[nH]1 + C = CC(C)C + Cc1nc(-c2ccccc2)c[nH]1 | exchange of groups with methane | 4.7 | 1.8 |
| CC(C)(C)c1nc(-c2ccccc2)c[nH]1 + ClCl = CC(C)(C)c1nc(-c2ccc(Cl)cc2)c[nH]1 + Cl | chlorination of the aromatic ring | -29.9 | -29.4 |